**Proton affinities (calculated, gas phase, 298.15 K, machine-learned potential, ±2 kJ/mol)**

C=Cc1ncccc1N(C)C

ion formed,atom,proton affinity (kJ/mol)
C=Cc1[nH+]cccc1N(C)C,N,971
C=Cc1ncccc1[NH+](C)C,N,932

FC1=NCCO1

ion formed,atom,proton affinity (kJ/mol)
FC1=[NH+]CCO1,N,881
FC1=NCC[OH+]1,O,690

CC(=O)NC=CC(=O)OCCCl

ion formed,atom,proton affinity (kJ/mol)
CC(=[OH+])NC=CC(=O)OCCCl,O,881
CC(=O)NC=CC(=[OH+])OCCCl,O,860

CC(C)S(C)(=O)=O

ion formed,atom,proton affinity (kJ/mol)
CC(C)S(C)(=O)=[OH+],O,820

CCC1CC(C#N)CCC1=O

ion formed,atom,proton affinity (kJ/mol)
CCC1CC(C#N)CCC1=[OH+],O,824
CCC1CC(C#[NH+])CCC1=O,N,790

CCCCSC

ion formed,atom,proton affinity (kJ/mol)
CCCC[SH+]C,S,852

CS(=O)(=O)c1cccc(C(=O)NCF)c1

ion formed,atom,proton affinity (kJ/mol)
CS(=O)(=O)c1cccc(C(=[OH+])NCF)c1,O,850
CS(=O)(=[OH+])c1cccc(C(=O)NCF)c1,O,811